# Calculated heats of reaction (isolated molecules, 298.15 K, ±3 kJ/mol)

reaction	reaction enthalpy (kJ/mol)
C=Cc1cc2ccc(C(=O)O)cc2o1 + chlorine, ClCl ⇌ C=Cc1cc2ccc(C(=O)O)c(Cl)c2o1 + hydrogen chloride, Cl	-93.2
C=Cc1cc2ccc(C(=O)OC)cc2o1 + methane, C ⇌ ethylene, C=C + COC(=O)c1ccc2cc(C)oc2c1	29.7
C=Cc1cc2ccc(C)cc2o1 + hydrogen bromide, Br ⇌ Cc1ccc2cc(C(C)Br)oc2c1	-60.8
C=Cc1cc2ccc(C3CC3)cc2o1 + hydrogen, [H][H] ⇌ CCc1cc2ccc(C3CC3)cc2o1	-114.5